**Electron affinities of radicals (computed, isolated molecules, 298.15 K, ±2 kJ/mol)**

{"radical": "CC(C)c1ccc([NH])o1", "anion": "CC(C)c1ccc([NH-])o1", "electron_affinity_kj_per_mol": 109.3}
{"radical": "CC(C)c1ccc([S])o1", "anion": "CC(C)c1ccc([S-])o1", "electron_affinity_kj_per_mol": 199.2}
{"radical": "[CH2]S(=O)(=O)c1ccc(C(C)(C)C)o1", "anion": "[CH2-]S(=O)(=O)c1ccc(C(C)(C)C)o1", "electron_affinity_kj_per_mol": 232.5}
{"radical": "CC(C)c1ccc(B([O])O)o1", "anion": "CC(C)c1ccc(B([O-])O)o1", "electron_affinity_kj_per_mol": 320.0}